Isomers (computed, isolated molecules, 298.15 K, machine-learned potential, ±0.012 eV):

C12H29B2O7PSi

| isomer | enthalpy above the lowest of these (eV) |
| --- | --- |
| CO[C@@]1([P@@](C[Si](C)(C)C)C(B(O)O)B(O)O)CC[C@@]1(O)CCO | 0.000 |
| CO[C@@]1([P@](C[Si](C)(C)C)C(B(O)O)B(O)O)CC[C@@]1(O)CCO | 0.042 |
| CO[C@@]1([P@](C[Si](C)(C)C)C(B(O)O)B(O)O)CC[C@]1(O)CCO | 0.088 |
| CO[C@@]1([P@@](C[Si](C)(C)C)C(B(O)O)B(O)O)CC[C@]1(O)CCO | 0.109 |

C8H12O

| isomer | enthalpy above the lowest of these (eV) |
| --- | --- |
| C#C[C@@H]1CC[C@H]1CCO | 0.000 |
| C#C[C@@H]1CC[C@@H]1CCO | 0.058 |

C10H15N3O3S

| isomer | enthalpy above the lowest of these (eV) |
| --- | --- |
| O=S(=O)(N[C@H]1C[C@H]2CCC[C@H]2C1)c1ncon1 | 0.000 |
| O=S(=O)(N[C@@H]1C[C@H]2CCC[C@H]2C1)c1ncon1 | 0.002 |
| O=S(=O)(NC1C[C@@H]2CCC[C@H]2C1)c1ncon1 | 0.396 |

C5H5Cl

| isomer | enthalpy above the lowest of these (eV) |
| --- | --- |
| CC#C/C=C\Cl | 0.000 |
| C#C/C=C\CCl | 0.159 |